**Conformers (calculated, isolated molecules, atoms numbered as in the SMILES, hydrogens last, machine-learned potential, ±0.4 kJ/mol)**

**CS(=O)(=O)[C@@H]1S[C@@H](N)C[C@@]1(C(=O)O)C(=O)[C@H](O)Cc1cnn[nH]1**

conformer: shape, ΔE (kJ/mol)
1: C1-S2-C5-S6 -63°; S6-C7-N8-H29 -156°; C9-C10-C11-O12 157°; C10-C11-O13-H33 -176°; C9-C10-C14-O15 -7°; hydrogen bond N8-H···O15 2.24 Å; hydrogen bond O17-H···O12 1.85 Å, 0.0
2: C1-S2-C5-S6 -60°; S6-C7-N8-H29 33°; C9-C10-C11-O12 156°; C10-C11-O13-H33 -174°; C9-C10-C14-O15 97°; hydrogen bond N8-H···O15 2.27 Å; hydrogen bond O17-H···O12 2.00 Å; hydrogen bond N23-H···N8 1.90 Å, 9.3
3: C1-S2-C5-S6 -162°; S6-C7-N8-H29 -42°; C9-C10-C11-O12 137°; C10-C11-O13-H33 -21°; C9-C10-C14-O15 129°; hydrogen bond O13-H···O3 1.79 Å; hydrogen bond O17-H···O12 2.16 Å; hydrogen bond N23-H···O15 2.07 Å, 10.9
4: C1-S2-C5-S6 64°; S6-C7-N8-H29 -60°; C9-C10-C11-O12 -21°; C10-C11-O13-H33 177°; C9-C10-C14-O15 -58°; hydrogen bond N23-H···O17 2.21 Å, 11.8
5: C1-S2-C5-S6 -132°; S6-C7-N8-H29 -159°; C9-C10-C11-O12 -168°; C10-C11-O13-H33 179°; C9-C10-C14-O15 -13°; hydrogen bond O17-H···O12 1.83 Å; hydrogen bond N23-H···O17 2.25 Å, 12.3

**CS(=O)(=O)[C@@H]1S[C@@H](N)C[C@]1(C(=O)O)C(=O)[C@@H](O)Cc1cnn[nH]1**

1: C1-S2-C5-S6 -163°; S6-C7-N8-H29 176°; C9-C10-C11-O12 -35°; C10-C11-O13-H33 176°; C9-C10-C14-O15 143°; hydrogen bond O17-H···O3 1.89 Å; hydrogen bond N23-H···O17 2.22 Å, 0.0
2: C1-S2-C5-S6 -10°; S6-C7-N8-H29 -61°; C9-C10-C11-O12 -18°; C10-C11-O13-H33 178°; C9-C10-C14-O15 -155°; hydrogen bond N8-H···O12 2.25 Å; hydrogen bond O17-H···O15 2.06 Å; hydrogen bond N23-H···O17 2.22 Å, 4.7
3: C1-S2-C5-S6 -59°; S6-C7-N8-H29 -165°; C9-C10-C11-O12 131°; C10-C11-O13-H33 5°; C9-C10-C14-O15 -2°; hydrogen bond O17-H···O3 2.09 Å, 5.9
4: C1-S2-C5-S6 -78°; S6-C7-N8-H29 79°; C9-C10-C11-O12 168°; C10-C11-O13-H33 -178°; C9-C10-C14-O15 10°; hydrogen bond O17-H···O12 1.92 Å, 6.3
5: C1-S2-C5-S6 -159°; S6-C7-N8-H29 -72°; C9-C10-C11-O12 109°; C10-C11-O13-H33 178°; C9-C10-C14-O15 -33°, 10.5